One bond to hydrogen stretched or pressed: calculated positions (nm) and forces (kJ/mol/nm, ±9); atoms in the order of the SMILES, hydrogens last

molecule	bond	relaxed length (nm)	length (nm)	force on H, away from its neighbour (kJ/mol/nm)	energy above the relaxed shape (kJ/mol)
CS(=O)(=O)COC(=O)/C=C/CCl	C5–H17	0.1088	0.0959	6182	35.2

# CS(=O)(=O)COC(=O)/C=C/CCl

atom	x (nm)	y (nm)	z (nm)	Fx (kJ/mol/nm)	Fy (kJ/mol/nm)	Fz (kJ/mol/nm)
C1	0.1703	0.1844	-0.1336	3	-3	20
S2	0.1368	0.2724	0.0154	60	-56	-98
O3	0.2565	0.3387	0.0577	1	5	17
O4	0.0150	0.3453	-0.0020	-35	20	6
C5	0.1092	0.1456	0.1394	834	-3024	-5002
O6	-0.0082	0.0707	0.1159	-32	-109	-75
C7	0.0085	-0.0477	0.0518	-57	36	-3
O8	0.1153	-0.0873	0.0125	31	-16	-12
C9	-0.1210	-0.1167	0.0381	-2	47	36
C10	-0.1256	-0.2347	-0.0233	6	-65	-42
C11	-0.2464	-0.3188	-0.0455	15	5	27
Cl12	-0.3962	-0.2497	0.0200	-5	5	1
H13	0.0815	0.1299	-0.1641	-4	0	-2
H14	0.2543	0.1174	-0.1179	-4	7	2
H15	0.1946	0.2612	-0.2067	4	9	-17
H16	0.1975	0.0826	0.1446	23	-35	-80
H17	0.0957	0.1946	0.2207	-833	3177	5238
H18	-0.2087	-0.0686	0.0789	14	-6	-5
H19	-0.0330	-0.2763	-0.0618	-13	7	11
H20	-0.2330	-0.4162	0.0010	-5	3	-7
H21	-0.2623	-0.3342	-0.1520	0	-4	-16